Computed bond lengths and angles of C#Cn1nnc(/C(=C(\Cl)c2cc(Cl)sn2)P(C)C)n1 (gas phase, atoms numbered as in the SMILES, hydrogens last)

| bond | length (Å) |
| --- | --- |
| C1#C2 | 1.200 |
| C2-N3 | 1.354 |
| N3:N4 | 1.340 |
| N4:N5 | 1.297 |
| N5:C6 | 1.365 |
| C6-C7 | 1.468 |
| C7=C8 | 1.344 |
| C8-Cl9 | 1.736 |
| C8-C10 | 1.468 |
| C10:C11 | 1.421 |
| C11:C12 | 1.365 |
| C12-Cl13 | 1.704 |
| C12:S14 | 1.709 |
| S14:N15 | 1.639 |
| C7-P16 | 1.847 |
| P16-C17 | 1.840 |
| P16-C18 | 1.837 |
| C6:N19 | 1.322 |
| N19:N3 | 1.337 |
| N15:C10 | 1.324 |

| angle | value (degrees) |
| --- | --- |
| C1-C2-N3 | 179.5 |
| C2-N3-N4 | 122.7 |
| C2-N3-N19 | 123.4 |
| N4-N3-N19 | 113.9 |
| N3-N4-N5 | 105.7 |
| N4-N5-C6 | 106.8 |
| N5-C6-C7 | 123.0 |
| N5-C6-N19 | 112.4 |
| C7-C6-N19 | 124.6 |
| C6-C7-C8 | 119.7 |
| C6-C7-P16 | 118.1 |
| C8-C7-P16 | 122.2 |
| C7-C8-Cl9 | 121.3 |
| C7-C8-C10 | 125.1 |